Acidities, computed (isolated molecules, 298.15 K, machine-learned potential, ±3 kJ/mol):

O=C(O)c1ccc2cccc(Br)c2c1:

| ion formed | atom | deprotonation enthalpy (kJ/mol) |
| --- | --- | --- |
| O=C([O-])c1ccc2cccc(Br)c2c1 | O | 1406.9 |

O=C(O)c1ccc2cccc(C(=O)O)c2c1:

| ion formed | atom | deprotonation enthalpy (kJ/mol) |
| --- | --- | --- |
| O=C(O)c1ccc2cccc(C(=O)[O-])c2c1 | O | 1387.9 |
| O=C([O-])c1ccc2cccc(C(=O)O)c2c1 | O | 1410.0 |

O=C(O)c1ccc2cccc(C(F)(F)F)c2c1:

| ion formed | atom | deprotonation enthalpy (kJ/mol) |
| --- | --- | --- |
| O=C([O-])c1ccc2cccc(C(F)(F)F)c2c1 | O | 1402.5 |

O=C(O)c1ccc2cccc(C3CC3)c2c1:

| ion formed | atom | deprotonation enthalpy (kJ/mol) |
| --- | --- | --- |
| O=C([O-])c1ccc2cccc(C3CC3)c2c1 | O | 1416.3 |

O=C(O)c1ccc2cccc(CO)c2c1:

| ion formed | atom | deprotonation enthalpy (kJ/mol) |
| --- | --- | --- |
| O=C([O-])c1ccc2cccc(CO)c2c1 | O | 1404.6 |
| O=C(O)c1ccc2cccc(C[O-])c2c1 | O | 1504.9 |

O=C(O)c1ccc2cccc(Cl)c2c1:

| ion formed | atom | deprotonation enthalpy (kJ/mol) |
| --- | --- | --- |
| O=C([O-])c1ccc2cccc(Cl)c2c1 | O | 1407.8 |

O=C(O)c1ccc2cccc(F)c2c1:

| ion formed | atom | deprotonation enthalpy (kJ/mol) |
| --- | --- | --- |
| O=C([O-])c1ccc2cccc(F)c2c1 | O | 1409.1 |

O=C(O)c1ccc2cccc([N+](=O)[O-])c2c1:

| ion formed | atom | deprotonation enthalpy (kJ/mol) |
| --- | --- | --- |
| O=C([O-])c1ccc2cccc([N+](=O)[O-])c2c1 | O | 1396.1 |